## Enthalpies of isomers of C20H19NO3 (computed, isolated molecules, 298.15 K, from a machine-learned potential, ±0.015 eV)

{"isomer": "CC(=O)c1ccc2cc(C#C[C@H]3CCCCO3)ccc2c1/C=N/O", "relative_enthalpy_ev": 0.000}
{"isomer": "CC(=O)c1ccc2cc(C#C[C@H]3CCCCO3)ccc2c1/C=N\\O", "relative_enthalpy_ev": 0.008}